Calculated positions (Å) and forces (eV/Å, ±0.009), distorted molecules. Atoms in the order of the SMILES, hydrogens last

## OCC/N=C\C=C\S

Energy above the relaxed shape: 4.67 eV

atom  x (Å)  y (Å)  z (Å)  Fx (eV/Å)  Fy (eV/Å)  Fz (eV/Å)
O1    -1.43  -1.65  2.71   4.37       3.18       -1.22
C2    -0.65  -2.06  1.53   -0.85      -6.28      1.48
C3    -0.49  -1.21  0.36   -8.37      10.30      9.80
N4    0.32   0.12   0.92   -5.81      -13.39     8.58
C5    0.78   1.01   0.40   1.84       7.94       -9.91
C6    0.45   1.19   -1.10  -1.25      -3.77      3.28
C7    0.99   2.14   -1.71  1.99       5.02       -1.08
S8    0.82   2.64   -3.30  -1.34      -1.00      -2.52
H9    -0.75  -0.89  2.95   -2.63      -1.86      -0.01
H10   0.37   -2.62  1.85   -1.90      1.73       -0.48
H11   -1.30  -3.00  1.20   1.32       1.69       0.16
H12   0.01   -1.49  -0.31  6.05       -4.29      -9.33
H13   -1.64  -0.67  0.18   3.28       -1.81      -0.26
H14   1.26   1.77   0.91   1.21       1.59       0.74
H15   -0.24  0.48   -1.59  0.58       0.21       0.47
H16   1.46   2.96   -1.12  0.28       -0.75      -0.30
H17   -0.04  1.57   -3.75  1.23       1.49       0.60

## methyl acetate (COC(C)=O)

Energy above the relaxed shape: 3.40 eV

atom  x (Å)  y (Å)  z (Å)  Fx (eV/Å)  Fy (eV/Å)  Fz (eV/Å)
C1    -1.46  -1.01  -0.45  4.74       12.90      -7.17
O2    -0.42  -0.58  0.35   1.68       0.15       -0.59
C3    0.34   0.48   -0.25  -1.43      -0.12      4.21
C4    1.55   0.72   0.94   1.99       -0.91      -13.24
O5    -0.10  1.13   -1.16  1.54       -0.79      0.60
H6    -2.01  -1.65  -0.22  -6.35      -10.57     4.11
H7    -1.12  -0.98  -1.60  -0.91      -0.64      2.49
H8    -2.30  -0.15  -0.44  1.68       -1.07      -0.33
H9    1.26   0.85   1.80   -3.32      0.99       8.25
H10   1.99   1.61   0.44   0.34       -0.49      1.03
H11   2.17   -0.17  0.73   0.02       0.54       0.65

## C=CCCC(=O)/N=C\C(F)F

Energy above the relaxed shape: 5.65 eV

atom  x (Å)  y (Å)  z (Å)  Fx (eV/Å)  Fy (eV/Å)  Fz (eV/Å)
C1    -1.77  -1.18  0.63   3.76       -0.55      -0.10
C2    -0.45  -1.43  1.05   -8.10      1.59       1.98
C3    0.55   -1.85  0.24   2.58       6.82       -6.28
C4    1.77   -0.84  0.44   1.05       2.30       -4.96
C5    1.50   0.73   0.13   -1.93      -2.26      -2.35
O6    1.56   1.68   0.82   0.53       -0.02      0.20
N7    0.86   0.93   -1.45  28.34      -15.01     5.44
C8    -0.05  1.43   -1.54  -27.83     14.58      -2.76
C9    -1.06  1.97   -0.51  -0.56      2.19       -0.11
F10   -2.33  1.55   -0.79  0.76       0.14       -0.30
F11   -1.07  3.40   -0.67  0.01       -2.12      0.13
H12   -1.90  -1.24  -0.47  -0.60      0.04       0.86
H13   -2.52  -0.90  1.34   -0.25      0.11       -0.21
H14   -0.29  -1.34  2.09   0.32       -0.01      0.88
H15   0.34   -1.70  -0.87  0.08       -1.19      1.51
H16   1.05   -2.60  0.54   2.77       -6.49      1.44
H17   2.18   -0.81  1.35   0.92       -0.19      3.90
H18   2.73   -1.08  -0.21  -2.22      0.19       0.70
H19   -0.56  1.66   -2.48  0.13       -0.03      -0.86
H20   -0.87  1.76   0.51   0.23       -0.10      0.89

## ClCC1=NNCC1

Energy above the relaxed shape: 0.74 eV

atom  x (Å)  y (Å)  z (Å)  Fx (eV/Å)  Fy (eV/Å)  Fz (eV/Å)
Cl1   -3.11  -0.39  -1.07  1.93       2.04       1.13
C2    -1.75  1.07   -0.25  -0.25      -1.01      -0.24
C3    -0.46  0.43   0.11   -0.70      -0.24      -0.66
N4    -0.03  0.47   1.32   0.11       -0.16      0.28
N5    1.25   -0.09  1.35   -0.23      0.08       -0.04
C6    1.38   -0.96  0.16   0.03       0.00       -0.04
C7    0.50   -0.22  -0.84  0.01       0.01       -0.04
H8    -1.62  1.83   -1.02  -0.43      -0.45      -0.39
H9    -2.22  1.50   0.62   -0.45      -0.36      -0.07
H10   1.38   -0.56  2.23   0.00       0.07       0.03
H11   2.42   -1.04  -0.14  -0.01      0.01       0.01
H12   0.97   -1.96  0.35   0.01       0.01       0.02
H13   1.06   0.55   -1.38  0.01       -0.01      0.00
H14   0.02   -0.87  -1.57  -0.03      0.02       0.03

## CO/C(Cc1ccccc1)=N/CS(C)(=O)=O

Energy above the relaxed shape: 0.85 eV

atom  x (Å)  y (Å)  z (Å)  Fx (eV/Å)  Fy (eV/Å)  Fz (eV/Å)
C1    1.57   -3.10  -0.11  -0.86      1.16       0.16
O2    1.64   -1.69  0.43   9.44       -7.95      -0.11
C3    0.70   -0.98  0.41   -6.99      5.33       -0.11
C4    1.03   0.38   0.99   -0.30      0.51       0.11
C5    1.14   1.44   -0.08  -0.02      0.00       0.06
C6    0.49   2.66   0.08   0.01       0.02       -0.02
C7    0.59   3.65   -0.89  -0.01      -0.01      0.00
C8    1.35   3.43   -2.04  0.00       -0.01      0.00
C9    2.00   2.21   -2.20  0.02       -0.01      -0.01
C10   1.90   1.22   -1.23  -0.01      0.01       0.00
N11   -0.40  -1.39  -0.07  -1.49      0.22       -0.41
C12   -1.52  -0.48  -0.07  0.12       -0.16      0.03
S13   -2.54  -0.72  1.39   0.01       0.05       -0.21
C14   -3.04  -2.41  1.28   0.01       -0.01      0.05
O15   -1.71  -0.57  2.55   0.04       0.00       0.11
O16   -3.70  0.12   1.23   -0.08      0.01       0.06
H17   2.53   -3.59  -0.02  0.17       0.61       0.28
H18   1.25   -3.04  -1.15  0.00       0.04       0.08
H19   0.80   -3.63  0.46   0.04       0.08       -0.02
H20   1.98   0.28   1.52   -0.02      -0.01      -0.01
H21   0.27   0.64   1.72   0.00       0.05       0.01
H22   -0.11  2.84   0.97   0.00       -0.01      0.00
H23   0.08   4.59   -0.76  0.00       0.00       0.00
H24   1.42   4.19   -2.80  0.00       0.01       -0.01
H25   2.59   2.03   -3.09  -0.01      0.00       0.01
H26   2.41   0.28   -1.36  0.00       0.02       -0.01
H27   -2.17  -0.67  -0.92  -0.04      0.03       0.00
H28   -1.28  0.58   -0.04  -0.04      0.01       0.00
H29   -2.14  -3.02  1.20   0.00       0.01       0.00
H30   -3.58  -2.62  2.19   -0.01      0.00       0.00
H31   -3.68  -2.53  0.41   -0.01      0.00       -0.02

## N=C(CC(N)=O)OCc1ccc(N)cc1

Energy above the relaxed shape: 0.57 eV

atom  x (Å)  y (Å)  z (Å)  Fx (eV/Å)  Fy (eV/Å)  Fz (eV/Å)
N1    -1.75  1.93   -0.80  -0.13      -0.44      -0.07
C2    -1.37  1.11   -1.69  0.02       -0.35      -1.38
C3    -2.15  0.07   -2.53  -3.03      1.00       9.08
C4    -2.08  -1.33  -1.83  0.27       0.28       -1.20
N5    -1.58  -1.43  -0.57  -0.12      0.32       -0.10
O6    -2.48  -2.28  -2.46  -0.10      -0.22      0.16
O7    -0.08  1.01   -2.06  0.22       0.13       0.18
C8    0.88   1.68   -1.21  0.00       -0.02      -0.02
C9    1.13   0.87   0.03   0.01       -0.01      0.00
C10   1.85   -0.33  -0.06  0.00       0.00       0.03
C11   2.03   -1.13  1.05   0.00       0.03       0.00
C12   1.51   -0.75  2.29   -0.01      -0.01      0.00
N13   1.64   -1.59  3.40   -0.01      0.03       0.02
C14   0.79   0.44   2.38   0.01       -0.01      0.03
C15   0.60   1.24   1.26   0.02       -0.02      -0.02
H16   -2.75  1.85   -0.67  -0.05      0.06       -0.02
H17   -3.24  0.35   -2.38  1.15       -0.35      -0.72
H18   -1.88  0.01   -3.45  1.78       -0.43      -5.91
H19   -1.44  -2.36  -0.21  -0.06      -0.01      -0.03
H20   -1.10  -0.67  -0.12  0.02       0.02       0.00
H21   0.51   2.68   -0.97  0.00       0.01       0.00
H22   1.77   1.75   -1.83  0.01       0.00       0.01
H23   2.25   -0.64  -1.01  0.00       0.00       -0.01
H24   2.58   -2.06  0.97   0.01       -0.01      0.00
H25   1.57   -1.12  4.29   0.00       -0.01      -0.03
H26   2.43   -2.21  3.37   0.01       0.00       0.00
H27   0.37   0.74   3.34   0.00       0.00       -0.01
H28   0.03   2.15   1.34   -0.01      0.01       0.01